**Enthalpies of isomers of C11H17OP (calculated, gas phase, 298.15 K, from a machine-learned potential, ±2 kJ/mol)**

{"isomer": "C=C[C@@H](C#CC)OC/C=C/P(C)C", "delta_h_relative_to_the_lowest_isomer_listed_kj_per_mol": 343}
{"isomer": "Cc1ccc(COCP(C)C)cc1", "delta_h_relative_to_the_lowest_isomer_listed_kj_per_mol": 58}
{"isomer": "CP(C)[C@@H](CO)Cc1ccccc1", "delta_h_relative_to_the_lowest_isomer_listed_kj_per_mol": 24}
{"isomer": "CC(C)(C)C[P@@H]Oc1ccccc1", "delta_h_relative_to_the_lowest_isomer_listed_kj_per_mol": 0}